# Calculated effects of one substituent (gas phase, 298.15 K, from a machine-learned potential, ±2 kJ/mol)

## Bond dissociation enthalpy

substituent: molecule, product, bond dissociation enthalpy (kJ/mol)
trimethylsilyl: C[Si](C)(C)C(O)CS(C)(=O)=O, C[Si](C)(C)C(O)[CH]S(C)(=O)=O + [H], 409.4
H: CS(=O)(=O)CCO, CS(=O)(=O)[CH]CO + [H], 423.2
4-fluorophenyl: CS(=O)(=O)CC(O)c1ccc(F)cc1, CS(=O)(=O)[CH]C(O)c1ccc(F)cc1 + [H], 427.3
trifluoromethyl: CS(=O)(=O)CC(O)C(F)(F)F, CS(=O)(=O)[CH]C(O)C(F)(F)F + [H], 427.8
benzyl: CS(=O)(=O)CC(O)Cc1ccccc1, CS(=O)(=O)[CH]C(O)Cc1ccccc1 + [H], 428.3
vinyl: C=CC(O)CS(C)(=O)=O, C=CC(O)[CH]S(C)(=O)=O + [H], 428.9
methoxymethyl: COCC(O)CS(C)(=O)=O, COCC(O)[CH]S(C)(=O)=O + [H], 429.2
chloromethyl: CS(=O)(=O)CC(O)CCl, CS(=O)(=O)[CH]C(O)CCl + [H], 429.7
cyanomethyl: CS(=O)(=O)CC(O)CC#N, CS(=O)(=O)[CH]C(O)CC#N + [H], 430.7
cyano: CS(=O)(=O)CC(O)C#N, CS(=O)(=O)[CH]C(O)C#N + [H], 431.5
trifluoromethoxy: CS(=O)(=O)CC(O)OC(F)(F)F, CS(=O)(=O)[CH]C(O)OC(F)(F)F + [H], 434.6

## Proton affinity

substituent: molecule, product, proton affinity (kJ/mol)
chloro: CC(C)(C)C(=O)C(=O)Cl, CC(C)(C)C(=[OH+])C(=O)Cl, 765.2
mercapto: CC(C)(C)C(=O)C(=O)S, CC(C)(C)C(=[OH+])C(=O)S, 775.8
H: CC(C)(C)C(=O)C=O, CC(C)(C)C(=[OH+])C=O, 795.6
4-fluorophenyl: CC(C)(C)C(=O)C(=O)c1ccc(F)cc1, CC(C)(C)C(=[OH+])C(=O)c1ccc(F)cc1, 809.3
methyl: CC(=O)C(=O)C(C)(C)C, CC(=O)C(=[OH+])C(C)(C)C, 810.1
allyl: C=CCC(=O)C(=O)C(C)(C)C, C=CCC(=O)C(=[OH+])C(C)(C)C, 813.6
isopropenyl: C=C(C)C(=O)C(=O)C(C)(C)C, C=C(C)C(=O)C(=[OH+])C(C)(C)C, 814.1
cyclopropyl: CC(C)(C)C(=O)C(=O)C1CC1, CC(C)(C)C(=[OH+])C(=O)C1CC1, 832.3

trifluoromethoxy: CC(=O)OC(=O)COC(F)(F)F, CC(=[OH+])OC(=O)COC(F)(F)F, 798.6
trifluoromethyl: CC(=O)OC(=O)CC(F)(F)F, CC(=[OH+])OC(=O)CC(F)(F)F, 799.8
bromo: CC(=O)OC(=O)CBr, CC(=[OH+])OC(=O)CBr, 811.7
phenoxy: CC(=O)OC(=O)COc1ccccc1, CC(=[OH+])OC(=O)COc1ccccc1, 823.3
methoxy: COCC(=O)OC(C)=O, COCC(=O)OC(C)=[OH+], 823.5
mercapto: CC(=O)OC(=O)CS, CC(=[OH+])OC(=O)CS, 825.7
methylsulfonyl: CC(=O)OC(=O)CS(C)(=O)=O, CC(=[OH+])OC(=O)CS(C)(=O)=O, 826.6
chloromethyl: CC(=O)OC(=O)CCCl, CC(=[OH+])OC(=O)CCCl, 828.3
2-furyl: CC(=O)OC(=O)Cc1ccco1, CC(=[OH+])OC(=O)Cc1ccco1, 833.4
4-chlorophenyl: CC(=O)OC(=O)Cc1ccc(Cl)cc1, CC(=[OH+])OC(=O)Cc1ccc(Cl)cc1, 833.9
2-thienyl: CC(=O)OC(=O)Cc1cccs1, CC(=[OH+])OC(=O)Cc1cccs1, 835.7
methylthio: CSCC(=O)OC(C)=O, CSCC(=O)OC(C)=[OH+], 836.4
propargyl: C#CCCC(=O)OC(C)=O, C#CCCC(=O)OC(C)=[OH+], 839.1
isopropenyl: C=C(C)CC(=O)OC(C)=O, C=C(C)CC(=O)OC(C)=[OH+], 842.1
silyl: CC(=O)OC(=O)C[SiH3], CC(=[OH+])OC(=O)C[SiH3], 844.5
4-methylphenyl: CC(=O)OC(=O)Cc1ccc(C)cc1, CC(=[OH+])OC(=O)Cc1ccc(C)cc1, 847.7
tert-butyl: CC(=O)OC(=O)CC(C)(C)C, CC(=[OH+])OC(=O)CC(C)(C)C, 848.1
benzyl: CC(=O)OC(=O)CCc1ccccc1, CC(=[OH+])OC(=O)CCc1ccccc1, 857.6
2-hydroxyethyl: CC(=O)OC(=O)CCCO, CC(=[OH+])OC(=O)CCCO, 862.3
2-oxopropyl: CC(=O)CCC(=O)OC(C)=O, CC(=O)CCC(=O)OC(C)=[OH+], 872.0